Proton affinities of Cc1cc(Cc2ccccc2)ccn1 (computed, isolated molecules, 298.15 K, from a machine-learned potential, ±2 kJ/mol):

ion formed                atom  proton affinity (kJ/mol)
Cc1cc(Cc2ccccc2)cc[nH+]1  N     973